Deprotonation enthalpies (computed, isolated molecules, 298.15 K, ±1.9 kJ/mol)

OCc1ccc(F)s1

{"ion_formed": "[O-]Cc1ccc(F)s1", "atom": "O", "deprotonation_enthalpy_kj_per_mol": 1520.8}

CC(C)C1CCCC1O

{"ion_formed": "CC(C)C1CCCC1[O-]", "atom": "O", "deprotonation_enthalpy_kj_per_mol": 1553.9}

Cc1ccncc1O

{"ion_formed": "Cc1ccncc1[O-]", "atom": "O", "deprotonation_enthalpy_kj_per_mol": 1436.4}

C#CCC(C)CS

{"ion_formed": "C#CCC(C)C[S-]", "atom": "S", "deprotonation_enthalpy_kj_per_mol": 1462.6}
{"ion_formed": "[C-]#CCC(C)CS", "atom": "C", "deprotonation_enthalpy_kj_per_mol": 1564.7}

CC(=O)NCNCC#N

{"ion_formed": "CC(=O)[N-]CNCC#N", "atom": "N", "deprotonation_enthalpy_kj_per_mol": 1459.5}
{"ion_formed": "CC(=O)NCN[CH-]C#N", "atom": "C", "deprotonation_enthalpy_kj_per_mol": 1521.4}
{"ion_formed": "CC(=O)NC[N-]CC#N", "atom": "N", "deprotonation_enthalpy_kj_per_mol": 1527.1}
{"ion_formed": "[CH2-]C(=O)NCNCC#N", "atom": "C", "deprotonation_enthalpy_kj_per_mol": 1553.2}